Electron affinities of radicals (calculated, isolated molecules, 298.15 K, ±2 kJ/mol)

| radical | anion | electron affinity (kJ/mol) |
| --- | --- | --- |
| CC(=O)[C]1COC(Br)C1 | CC(=O)[C-]1COC(Br)C1 | 197 |
| COc1cccc2c1[N]C=C2 | COc1cccc2cc[n-]c12 | 232 |
| [CH2]C(=O)C1COC(Br)C1 | [CH2-]C(=O)C1COC(Br)C1 | 233 |
| [CH2]S(=O)(=O)NCO | [CH2-]S(=O)(=O)NCO | 240 |
| CN=C([CH]C#N)CC(F)F | CN=C([CH-]C#N)CC(F)F | 265 |
| CS(=O)(=O)NC[O] | CS(=O)(=O)NC[O-] | 287 |
| CS(=O)(=O)[N]CO | CS(=O)(=O)[N-]CO | 320 |